**Geometry (calculated, gas phase, Å, at the energy minimum)**

22
C6H12O4
C -2.355 0.308 2.368
H 0.227 0.245 2.627
H 1.620 -0.809 -3.993
C 0.786 -0.244 0.615
H -0.139 -1.883 0.983
H 1.316 -1.666 -1.671
H 0.222 1.741 -1.819
O -1.410 -0.200 1.454
H -0.207 1.488 1.420
O 0.528 1.521 -0.934
H -2.042 0.125 3.400
O 0.208 0.550 -3.581
H 2.389 -0.284 -1.622
H 1.804 0.100 0.807
C 1.037 -0.262 -3.233
C 0.425 0.112 -0.822
C 1.351 -0.583 -1.804
H -2.494 1.383 2.227
C -0.144 0.414 1.611
H -3.295 -0.203 2.181
O 0.776 -1.649 0.794
H -0.605 -0.208 -1.009

Structure: COC[C@@H](O)[C@@H](O)CC=O

22
C6H12O4
H 0.639 3.440 1.592
H -1.683 0.650 1.125
H 1.675 0.783 0.557
C -0.679 -1.899 -1.581
H -1.713 -1.906 -1.226
O -0.510 0.444 -2.135
H -0.730 -2.038 -2.665
C 0.611 1.043 0.554
H 1.056 -0.649 -1.472
O -1.602 0.135 0.316
C -0.012 -0.567 -1.276
H 0.445 1.855 -0.161
H -1.360 0.706 -1.765
H 0.446 2.855 3.261
C 0.028 -3.092 -1.010
O 0.189 1.435 1.846
C -0.217 -0.164 0.178
H -0.454 -4.066 -1.206
H 0.056 -0.998 0.829
C 0.836 2.612 2.278
O 1.063 -3.041 -0.386
H 1.917 2.460 2.346

Structure: COC[C@@H](O)[C@H](O)CC=O

27
C7H16O4
H 2.098 -0.184 0.065
C -0.387 1.140 0.115
C -1.133 2.396 -0.311
H -1.103 0.401 0.483
H -2.675 2.274 1.179
H 0.000 -0.424 -2.643
H 0.557 -3.717 1.810
H -0.420 3.142 -0.669
H 0.291 1.379 0.936
C -1.941 3.000 0.814
C 1.326 -0.593 -0.595
C 0.616 -1.723 0.120
C 0.978 -3.924 0.822
H 1.037 1.307 -1.474
H -1.545 3.760 2.569
O -1.042 3.361 1.858
H 2.301 -1.941 -1.568
H -1.802 2.159 -1.139
O 1.921 -1.085 -1.789
H 0.184 -4.310 0.176
H 1.761 -4.671 0.917
H -2.481 3.880 0.455
H 0.258 -1.395 1.101
O -0.523 0.064 -1.999
H -0.238 -2.066 -0.474
O 1.561 -2.766 0.269
C 0.400 0.534 -1.027

Structure: COC[C@@H](O)[C@@H](O)CCCO

28
C7H17O3P
H 1.665 -1.661 3.157
H 1.724 2.402 2.548
H 0.369 1.384 3.078
H 0.075 -1.129 2.571
C 0.673 0.625 0.300
H 2.827 0.031 -0.760
C -3.148 -1.245 -0.952
H 0.780 1.689 0.078
O 0.230 1.562 -2.530
H -3.752 -1.124 -1.855
H 0.170 -0.462 -2.949
H 1.978 1.188 3.802
H -3.295 -2.245 -0.553
H -1.724 0.959 -1.036
H 0.746 -1.236 -0.785
P 1.908 0.180 1.596
C 0.898 -0.171 -0.978
C 1.442 1.403 2.879
H -3.476 -0.509 -0.211
H 1.186 1.626 -2.623
C 1.110 -1.321 2.284
H -2.091 0.366 -2.662
O -1.776 -1.101 -1.238
C -1.492 0.175 -1.765
H 1.128 -2.120 1.544
H -0.336 0.451 0.682
C -0.025 0.232 -2.124
O 2.208 0.052 -1.498

Structure: COC[C@@H](O)[C@@H](O)CP(C)C

28
C7H17O3P
C -3.462 0.771 2.061
O 1.292 -1.865 0.516
C 3.125 -0.311 -2.944
H -3.995 1.607 2.513
H -0.539 0.300 -1.256
H -3.099 0.117 2.856
H 1.687 -1.064 0.879
H 1.535 0.870 -0.482
C -0.128 -0.092 -0.319
H -0.879 1.383 3.162
H -0.250 -2.196 -0.748
H -0.849 -0.620 1.635
C 0.532 -1.448 -0.598
P -2.088 1.418 1.025
H -2.002 -0.875 0.322
C -1.239 -0.193 0.707
H 3.791 0.539 -2.831
C -1.042 2.110 2.364
C 1.369 -1.424 -1.863
H -4.168 0.219 1.442
H -1.537 2.988 2.780
H 3.715 -1.228 -3.003
H 1.922 -2.365 -1.945
H -0.082 2.408 1.952
H 2.548 -0.199 -3.866
O 0.849 0.809 0.194
H 0.716 -1.322 -2.739
O 2.276 -0.336 -1.817

Structure: COC[C@@H](O)[C@H](O)CP(C)C

27
C9H14O3S
C -0.116 -0.469 2.126
H -0.151 -2.037 -1.291
C -2.841 2.374 1.829
H 2.582 0.126 -3.706
O 1.575 1.032 1.184
C 1.647 -0.444 -1.324
H -2.614 -0.776 0.735
H 2.428 -1.162 -1.046
S -1.315 2.045 2.533
H -0.234 0.247 -0.594
H -4.275 1.278 0.652
H 2.080 0.559 -1.346
H 1.597 -1.111 -4.516
C 2.090 -0.843 -3.587
C -1.293 0.432 1.921
C 0.992 -0.258 1.091
H -3.304 3.337 1.960
C -3.322 1.287 1.158
H 0.865 1.682 1.148
H 0.318 -0.315 3.114
O 1.102 -0.788 -2.584
H 1.797 -0.960 1.314
O -0.080 -1.802 -0.360
H 2.849 -1.595 -3.350
H -0.453 -1.502 2.060
C 0.511 -0.514 -0.330
C -2.434 0.177 1.210

Structure: COC[C@@H](O)[C@@H](O)Cc1cccs1